Calculated conformers (isolated molecules, atoms numbered as in the SMILES, hydrogens last, from a machine-learned potential, ±0.004 eV):

CC(=O)NCC=C=Cc1cccs1

| conformer | shape | ΔE (eV) |
| --- | --- | --- |
| 1 | C1-C2-N4-C5 169°; C2-N4-C5-C6 -90°; N4-C5-C6-C7 8°; C7-C8-C9-C10 -177° | 0.000 |
| 2 | C1-C2-N4-C5 176°; C2-N4-C5-C6 -80°; N4-C5-C6-C7 -119°; C7-C8-C9-C10 -178° | 0.032 |
| 3 | C1-C2-N4-C5 178°; C2-N4-C5-C6 -150°; N4-C5-C6-C7 3°; C7-C8-C9-C10 -1° | 0.062 |
| 4 | C1-C2-N4-C5 174°; C2-N4-C5-C6 -143°; N4-C5-C6-C7 3°; C7-C8-C9-C10 -1° | 0.065 |
| 5 | C1-C2-N4-C5 -176°; C2-N4-C5-C6 79°; N4-C5-C6-C7 119°; C7-C8-C9-C10 3° | 0.068 |

C=CC1=CCC[C@@H]1CF

| conformer | shape | ΔE (eV) |
| --- | --- | --- |
| 1 | C1-C2-C3-C4 -178°; C6-C7-C8-F9 68° | 0.000 |
| 2 | C1-C2-C3-C4 -178°; C6-C7-C8-F9 -180° | 0.069 |
| 3 | C1-C2-C3-C4 -168°; C6-C7-C8-F9 156° | 0.112 |
| 4 | C1-C2-C3-C4 38°; C6-C7-C8-F9 -58° | 0.159 |

FC/C=C/C=C/C1CCC1

| conformer | shape | ΔE (eV) |
| --- | --- | --- |
| 1 | F1-C2-C3-C4 -121°; C3-C4-C5-C6 178°; C5-C6-C7-C8 -129° | 0.000 |
| 2 | F1-C2-C3-C4 -121°; C3-C4-C5-C6 179°; C5-C6-C7-C8 52° | 0.082 |
| 3 | F1-C2-C3-C4 119°; C3-C4-C5-C6 34°; C5-C6-C7-C8 127° | 0.133 |
| 4 | F1-C2-C3-C4 -118°; C3-C4-C5-C6 -33°; C5-C6-C7-C8 -10° | 0.152 |

FC/C=C/C=C\C1CCC1

| conformer | shape | ΔE (eV) |
| --- | --- | --- |
| 1 | F1-C2-C3-C4 118°; C3-C4-C5-C6 180°; C5-C6-C7-C8 130° | 0.000 |
| 2 | F1-C2-C3-C4 1°; C3-C4-C5-C6 -179°; C5-C6-C7-C8 -130° | 0.006 |
| 3 | F1-C2-C3-C4 -121°; C3-C4-C5-C6 39°; C5-C6-C7-C8 -110° | 0.112 |
| 4 | F1-C2-C3-C4 0°; C3-C4-C5-C6 -180°; C5-C6-C7-C8 54° | 0.121 |
| 5 | F1-C2-C3-C4 -120°; C3-C4-C5-C6 37°; C5-C6-C7-C8 154° | 0.159 |